## Bonds broken and formed (calculated, gas phase, 298.15 K, bond dissociation enthalpies in kcal/mol, ±0.5 kcal/mol)

NCc1ccc(Cl)nn1 + ClCl -> NCCl + Clc1ccc(Cl)nn1; broken C-C in NCc1ccc(Cl)nn1 95.2, Cl-Cl in ClCl 57.8; formed C-Cl in NCCl 81.9, C-Cl in Clc1ccc(Cl)nn1 92.9; ΔH 153.0 - 174.8 = -21.8 kcal/mol

NCc1ccc(F)nn1 + ClCl -> NCc1nnc(F)cc1Cl + Cl; broken C-H in NCc1ccc(F)nn1 112.2, Cl-Cl in ClCl 57.8; formed C-Cl in NCc1nnc(F)cc1Cl 94.3, H-Cl in Cl 103.0; ΔH 170.0 - 197.3 = -27.3 kcal/mol